## Conformers (computed, gas phase, atoms numbered as in the SMILES, hydrogens last, machine-learned potential, ±0.1 kcal/mol)

### C=C[C@@H]1CCCO[C@H]1C(=O)c1ccc(NN)c(N)c1

conformer	shape	energy above the lowest (kcal/mol)
1	C1-C2-C3-C4 -113°; O7-C8-C9-O10 132°; C8-C9-C11-C12 -6°; C13-C14-N15-N16 -17°; C14-N15-N16-H34 -36°; C2 on C3 axial; C9 on C8 axial	0.00
2	C1-C2-C3-C4 -9°; O7-C8-C9-O10 133°; C8-C9-C11-C12 -8°; C13-C14-N15-N16 -17°; C14-N15-N16-H34 82°; C2 on C3 axial; C9 on C8 axial	0.81
3	C1-C2-C3-C4 -10°; O7-C8-C9-O10 133°; C8-C9-C11-C12 -8°; C13-C14-N15-N16 14°; C14-N15-N16-H34 -152°; C2 on C3 axial; C9 on C8 axial	1.65
4	C1-C2-C3-C4 113°; O7-C8-C9-O10 132°; C8-C9-C11-C12 -8°; C13-C14-N15-N16 130°; C14-N15-N16-H34 -80°; C2 on C3 axial; C9 on C8 axial	2.42
5	C1-C2-C3-C4 5°; O7-C8-C9-O10 119°; C8-C9-C11-C12 -1°; C13-C14-N15-N16 17°; C14-N15-N16-H34 36°	3.47

### C=C[C@@H]1CCCc2c(O[C@@H](C)S(C)(=O)=O)cccc21

conformer	shape	energy above the lowest (kcal/mol)
1	C1-C2-C3-C4 118°; C7-C8-O9-C10 138°; C8-O9-C10-C11 159°; O9-C10-S12-C13 63°	0.00
2	C1-C2-C3-C4 119°; C7-C8-O9-C10 133°; C8-O9-C10-C11 137°; O9-C10-S12-C13 -58°	0.03
3	C1-C2-C3-C4 118°; C7-C8-O9-C10 -146°; C8-O9-C10-C11 132°; O9-C10-S12-C13 -51°	0.17
4	C1-C2-C3-C4 -113°; C7-C8-O9-C10 -151°; C8-O9-C10-C11 134°; O9-C10-S12-C13 -52°	0.27
5	C1-C2-C3-C4 -9°; C7-C8-O9-C10 135°; C8-O9-C10-C11 162°; O9-C10-S12-C13 66°	1.53

### C=C[C@@H]1CCN(C(=C)C(N)=O)[C@@H](NC(=O)CC(N)=O)[C@@H]1NC

conformer	shape	energy above the lowest (kcal/mol)
1	C1-C2-C3-C4 -116°; C5-N6-C7-C8 156°; N6-C7-C9-N10 112°; C7-C9-N10-H33 -14°; N6-C12-N13-C14 -117°; hydrogen bond N10-H···O19 2.05 Å	0.00
2	C1-C2-C3-C4 -17°; C5-N6-C7-C8 -88°; N6-C7-C9-N10 8°; C7-C9-N10-H33 175°; N6-C12-N13-C14 53°; hydrogen bond N13-H···O19 2.16 Å	0.88
3	C1-C2-C3-C4 -120°; C5-N6-C7-C8 90°; N6-C7-C9-N10 -145°; C7-C9-N10-H33 23°; N6-C12-N13-C14 -138°; hydrogen bond N18-H···O15 2.22 Å	1.52
4	C1-C2-C3-C4 -20°; C5-N6-C7-C8 -111°; N6-C7-C9-N10 111°; C7-C9-N10-H33 -172°; N6-C12-N13-C14 -131°; hydrogen bond N10-H···O19 2.14 Å; hydrogen bond N13-H···O19 2.03 Å	5.39